Conformers of COC(=O)[C@@H]1CNCCC[C@@H]1P(C)C, calculated (isolated molecules, atoms numbered as in the SMILES, hydrogens last, machine-learned potential, ±0.4 kJ/mol):

conformer	shape	relative energy (kJ/mol)
1	C1-O2-C3-O4 5°; O2-C3-C5-C6 -136°; C10-C11-P12-C13 70°	0.00
2	C1-O2-C3-O4 -5°; O2-C3-C5-C6 61°; C10-C11-P12-C13 172°	2.74
3	C1-O2-C3-O4 1°; O2-C3-C5-C6 -166°; C10-C11-P12-C13 58°	5.37
4	C1-O2-C3-O4 1°; O2-C3-C5-C6 -128°; C10-C11-P12-C13 -40°	6.70
5	C1-O2-C3-O4 3°; O2-C3-C5-C6 -125°; C10-C11-P12-C13 66°	10.93